A relaxed molecule: calculated positions (Å); atoms in no particular order

atom x y z
O1 -0.097 2.445 0.973
H2 -2.039 0.846 -0.850
C3 1.763 -2.249 -0.732
O4 0.880 -2.169 0.289
H5 2.649 -0.799 -2.089
H6 -0.596 -1.407 2.146
N7 -1.081 0.496 1.663
C8 1.177 -0.111 -0.539
H9 2.144 -3.230 -0.948
H10 -1.937 2.625 -0.775
C11 -0.432 -0.580 1.461
C12 1.984 -1.024 -1.275
C13 -0.962 1.613 0.823
H14 -3.028 1.723 0.308
C15 0.517 -0.855 0.399
C16 -2.064 1.717 -0.195
H17 1.120 0.956 -0.658

Bonds of each atom but hydrogen, with their lengths:
O1: C13 1.210
C3: O4 1.352, H9 1.074, C12 1.358
O4: C3 1.352, C15 1.368
N7: C11 1.273, C13 1.403
C8: C12 1.424, C15 1.367, H17 1.075
C11: H6 1.086, N7 1.273, C15 1.451
C12: C3 1.358, H5 1.075, C8 1.424
C13: O1 1.210, N7 1.403, C16 1.504
C15: O4 1.368, C8 1.367, C11 1.451
C16: H2 1.090, H10 1.085, C13 1.504, H14 1.087

Double bonds: O1=C13, N7=C11
Aromatic bonds: C3:O4, C3:C12, O4:C15, C8:C12, C8:C15

N7=C11 Z: C13 and C15 on the same side

SMILES: CC(=O)/N=C\c1ccco1

Atoms in the order of the SMILES: C16, C13, O1, N7, C11, C15, C8, C12, C3, O4